Reaction thermochemistry (calculated, isolated molecules, 298.15 K, from a machine-learned potential, ±0.03 eV)

reaction	type	heat of reaction (eV)	ΔG (eV)
CS(=O)(=O)C(Cl)CC1CCC1 + hydrogen, [H][H] ⇌ CCCCCC(Cl)S(C)(=O)=O	opening of the four-membered ring with hydrogen	-1.453	-1.153